Computed bond dissociation enthalpies of C=C(C)C=C=CS(C)(=O)=O (gas phase, 298.15 K, ±0.02 eV):

{"bond": "C-H", "radicals_formed": "[CH]=C(C)C=C=CS(C)(=O)=O + [H]", "bond_dissociation_enthalpy_ev": 4.908}
{"bond": "C-H", "radicals_formed": "[CH2]S(=O)(=O)C=C=CC(=C)C + [H]", "bond_dissociation_enthalpy_ev": 4.515}
{"bond": "C-C", "radicals_formed": "C=[C]C=C=CS(C)(=O)=O + [CH3]", "bond_dissociation_enthalpy_ev": 4.452}
{"bond": "C-C", "radicals_formed": "C=[C]C + [CH]=C=CS(C)(=O)=O", "bond_dissociation_enthalpy_ev": 4.082}
{"bond": "C-H", "radicals_formed": "[CH2]C(=C)C=C=CS(C)(=O)=O + [H]", "bond_dissociation_enthalpy_ev": 3.925}
{"bond": "C-H", "radicals_formed": "C=C(C)C=C=[C]S(C)(=O)=O + [H]", "bond_dissociation_enthalpy_ev": 3.858}
{"bond": "C-H", "radicals_formed": "C=C(C)[C]=C=CS(C)(=O)=O + [H]", "bond_dissociation_enthalpy_ev": 3.797}
{"bond": "C-S", "radicals_formed": "C=C(C)C=C=C[S](=O)=O + [CH3]", "bond_dissociation_enthalpy_ev": 3.070}
{"bond": "C-S", "radicals_formed": "[CH]=C=CC(=C)C + C[S](=O)=O", "bond_dissociation_enthalpy_ev": 2.289}